## Conformers (computed, gas phase, atoms numbered as in the SMILES, hydrogens last, ±0.004 eV)

### O=S(=O)(N[C@@H]1CCC[C@H]2CCO[C@@H]2C1)c1nncs1

{"conformer": "1", "shape": "O1-S2-N4-C5 179°; S2-N4-C5-C6 -132°; O1-S2-C15-N16 -90°", "energy_above_the_lowest_ev": 0.000}
{"conformer": "2", "shape": "O1-S2-N4-C5 -179°; S2-N4-C5-C6 -92°; O1-S2-C15-N16 91°", "energy_above_the_lowest_ev": 0.005}
{"conformer": "3", "shape": "O1-S2-N4-C5 169°; S2-N4-C5-C6 -161°; O1-S2-C15-N16 71°", "energy_above_the_lowest_ev": 0.011}
{"conformer": "4", "shape": "O1-S2-N4-C5 173°; S2-N4-C5-C6 -139°; O1-S2-C15-N16 64°", "energy_above_the_lowest_ev": 0.022}
{"conformer": "5", "shape": "O1-S2-N4-C5 -47°; S2-N4-C5-C6 -132°; O1-S2-C15-N16 135°", "energy_above_the_lowest_ev": 0.024}

### C=Cc1cccc2c(CNc3ncon3)cccc12

{"conformer": "1", "shape": "C1-C2-C3-C4 39°; C7-C8-C9-N10 69°; C8-C9-N10-C11 -179°; C9-N10-C11-N12 -167°", "energy_above_the_lowest_ev": 0.000}
{"conformer": "2", "shape": "C1-C2-C3-C4 -39°; C7-C8-C9-N10 76°; C8-C9-N10-C11 76°; C9-N10-C11-N12 -164°", "energy_above_the_lowest_ev": 0.005}
{"conformer": "3", "shape": "C1-C2-C3-C4 39°; C7-C8-C9-N10 75°; C8-C9-N10-C11 75°; C9-N10-C11-N12 -164°", "energy_above_the_lowest_ev": 0.006}
{"conformer": "4", "shape": "C1-C2-C3-C4 39°; C7-C8-C9-N10 -74°; C8-C9-N10-C11 171°; C9-N10-C11-N12 -169°", "energy_above_the_lowest_ev": 0.017}

### C#CC(=N)CCC#N

{"conformer": "1", "shape": "C2-C3-C5-C6 180°; C3-C5-C6-C7 -180°", "energy_above_the_lowest_ev": 0.000}
{"conformer": "2", "shape": "C2-C3-C5-C6 115°; C3-C5-C6-C7 -64°", "energy_above_the_lowest_ev": 0.100}
{"conformer": "3", "shape": "C2-C3-C5-C6 60°; C3-C5-C6-C7 -179°", "energy_above_the_lowest_ev": 0.151}
{"conformer": "4", "shape": "C2-C3-C5-C6 62°; C3-C5-C6-C7 67°", "energy_above_the_lowest_ev": 0.160}
{"conformer": "5", "shape": "C2-C3-C5-C6 83°; C3-C5-C6-C7 -68°", "energy_above_the_lowest_ev": 0.235}

### CC(=O)C[C@@H]1C[C@@H]1CCO

{"conformer": "1", "shape": "C1-C2-C4-C5 174°; C2-C4-C5-C6 172°; C6-C7-C8-C9 -161°; C7-C8-C9-O10 68°; C8-C9-O10-H24 -70°; hydrogen bond O10-H···O3 2.08 Å", "energy_above_the_lowest_ev": 0.000}
{"conformer": "2", "shape": "C1-C2-C4-C5 54°; C2-C4-C5-C6 147°; C6-C7-C8-C9 -177°; C7-C8-C9-O10 60°; C8-C9-O10-H24 65°; hydrogen bond O10-H···O3 2.16 Å", "energy_above_the_lowest_ev": 0.045}
{"conformer": "3", "shape": "C1-C2-C4-C5 64°; C2-C4-C5-C6 140°; C6-C7-C8-C9 -163°; C7-C8-C9-O10 159°; C8-C9-O10-H24 -71°; hydrogen bond O10-H···O3 2.23 Å", "energy_above_the_lowest_ev": 0.090}
{"conformer": "4", "shape": "C1-C2-C4-C5 -173°; C2-C4-C5-C6 148°; C6-C7-C8-C9 83°; C7-C8-C9-O10 -179°; C8-C9-O10-H24 -64°", "energy_above_the_lowest_ev": 0.136}
{"conformer": "5", "shape": "C1-C2-C4-C5 -171°; C2-C4-C5-C6 150°; C6-C7-C8-C9 88°; C7-C8-C9-O10 -177°; C8-C9-O10-H24 -178°", "energy_above_the_lowest_ev": 0.140}

### c1ccc2c3c(ccc2c1)CCSC3

{"conformer": "1", "shape": "differs in other angles", "energy_above_the_lowest_ev": 0.000}
{"conformer": "2", "shape": "differs in other angles", "energy_above_the_lowest_ev": 0.039}

### NC(=O)c1coc(C(=O)Oc2ccc3ccccc3c2)c1

{"conformer": "1", "shape": "H22-N1-C2-O3 6°; N1-C2-C4-C5 180°; O6-C7-C8-O9 -179°; C7-C8-O10-C11 179°; C8-O10-C11-C12 -60°", "energy_above_the_lowest_ev": 0.000}
{"conformer": "2", "shape": "H22-N1-C2-O3 -167°; N1-C2-C4-C5 -177°; O6-C7-C8-O9 0°; C7-C8-O10-C11 179°; C8-O10-C11-C12 -62°", "energy_above_the_lowest_ev": 0.007}
{"conformer": "3", "shape": "H22-N1-C2-O3 -9°; N1-C2-C4-C5 -175°; O6-C7-C8-O9 2°; C7-C8-O10-C11 -176°; C8-O10-C11-C12 67°", "energy_above_the_lowest_ev": 0.008}
{"conformer": "4", "shape": "H22-N1-C2-O3 166°; N1-C2-C4-C5 175°; O6-C7-C8-O9 1°; C7-C8-O10-C11 -180°; C8-O10-C11-C12 -122°", "energy_above_the_lowest_ev": 0.019}
{"conformer": "5", "shape": "H22-N1-C2-O3 -159°; N1-C2-C4-C5 14°; O6-C7-C8-O9 -1°; C7-C8-O10-C11 179°; C8-O10-C11-C12 -64°", "energy_above_the_lowest_ev": 0.023}